Enthalpies of isomers (computed, isolated molecules, 298.15 K)

**C6H9ClO (±0.8 kJ/mol)**

isomer: ΔH relative to the lowest isomer listed (kJ/mol)
- C=C[C@@H](O)/C=C/CCl: 0.0
- C=C[C@@H](O)/C=C\CCl: 8.1

**C14H19NO5S2 (±1.3 kJ/mol)**

- CO[C@@H]1[C@H](CSc2ccccc2)C[C@@H](S(C)(=O)=O)[C@@H]1[N+](=O)[O-]: 0.0
- CO[C@@H]1[C@@H](CSc2ccccc2)C[C@H](S(C)(=O)=O)[C@H]1[N+](=O)[O-]: 0.9
- CO[C@@H]1[C@@H](CSc2ccccc2)C[C@H](S(C)(=O)=O)[C@@H]1[N+](=O)[O-]: 14.8
- CO[C@@H]1[C@H](CSc2ccccc2)C[C@@H](S(C)(=O)=O)[C@H]1[N+](=O)[O-]: 18.7

**C3H8N2O (±0.7 kJ/mol)**

- CO[C@@H]1C[N@@]1N: 0.0
- CO[C@@H]1C[N@]1N: 10.1